## Computed bonds broken and formed (isolated molecules, 298.15 K, bond dissociation enthalpies in kJ/mol, machine-learned potential, ±2 kJ/mol)

CS(=O)C(CC#N)CC=O + Cl (hydrogen chloride) -> N#CCC(CC=O)S(=O)CCl + [H][H] (hydrogen)
Broken: C-H in CS(=O)C(CC#N)CC=O 421.0, Cl-H in Cl (hydrogen chloride) 431.1
Formed: C-Cl in N#CCC(CC=O)S(=O)CCl 329.0, H-H in [H][H] (hydrogen) 435.4
ΔH = 852.1 - 764.4 = 87.7 kJ/mol

NS(=O)(=O)c1cncc(B(O)O)c1 + ClCl (chlorine) -> Cl (hydrogen chloride) + NS(=O)(=O)c1cnc(Cl)c(B(O)O)c1
Broken: H-C in NS(=O)(=O)c1cncc(B(O)O)c1 440.5, Cl-Cl in ClCl (chlorine) 242.0
Formed: H-Cl in Cl (hydrogen chloride) 431.1, C-Cl in NS(=O)(=O)c1cnc(Cl)c(B(O)O)c1 359.5
ΔH = 682.5 - 790.6 = -108.1 kJ/mol